## Computed conformers (isolated molecules, atoms numbered as in the SMILES, hydrogens last, ±0.4 kJ/mol)

### COc1ccc(/C=C/[C@H](O)P(C)C)cc1

conformer	shape	ΔE (kJ/mol)
1	C1-O2-C3-C4 0°; C5-C6-C7-C8 -169°; C7-C8-C9-O10 15°; C8-C9-O10-H24 54°; C8-C9-P11-C12 175°	0.00
2	C1-O2-C3-C4 0°; C5-C6-C7-C8 -171°; C7-C8-C9-O10 -127°; C8-C9-O10-H24 50°; C8-C9-P11-C12 -73°	2.23
3	C1-O2-C3-C4 -179°; C5-C6-C7-C8 -8°; C7-C8-C9-O10 0°; C8-C9-O10-H24 -59°; C8-C9-P11-C12 177°	2.52
4	C1-O2-C3-C4 0°; C5-C6-C7-C8 -20°; C7-C8-C9-O10 -1°; C8-C9-O10-H24 -57°; C8-C9-P11-C12 177°	3.33
5	C1-O2-C3-C4 1°; C5-C6-C7-C8 12°; C7-C8-C9-O10 12°; C8-C9-O10-H24 -171°; C8-C9-P11-C12 45°	4.81

### COc1ccc(/C=C\[C@H](O)c2cccs2)cc1

conformer	shape	ΔE (kJ/mol)
1	C1-O2-C3-C4 -180°; C5-C6-C7-C8 -144°; C7-C8-C9-O10 -98°; C8-C9-O10-H26 -166°; C8-C9-C11-C12 -115°	0.00
2	C1-O2-C3-C4 179°; C5-C6-C7-C8 38°; C7-C8-C9-O10 -98°; C8-C9-O10-H26 -167°; C8-C9-C11-C12 -115°	0.34
3	C1-O2-C3-C4 -180°; C5-C6-C7-C8 -40°; C7-C8-C9-O10 -135°; C8-C9-O10-H26 -169°; C8-C9-C11-C12 -132°	0.54
4	C1-O2-C3-C4 180°; C5-C6-C7-C8 139°; C7-C8-C9-O10 -128°; C8-C9-O10-H26 53°; C8-C9-C11-C12 -118°	1.86
5	C1-O2-C3-C4 -179°; C5-C6-C7-C8 -43°; C7-C8-C9-O10 -127°; C8-C9-O10-H26 52°; C8-C9-C11-C12 -117°	2.38

### CP(C)[C@H](O)/C=C/CO

conformer	shape	ΔE (kJ/mol)
1	C1-P2-C4-O5 49°; P2-C4-O5-H17 -178°; P2-C4-C6-C7 112°; C6-C7-C8-O9 -120°; C7-C8-O9-H22 57°	0.00
2	C1-P2-C4-O5 50°; P2-C4-O5-H17 -176°; P2-C4-C6-C7 111°; C6-C7-C8-O9 -123°; C7-C8-O9-H22 -170°	3.44
3	C1-P2-C4-O5 51°; P2-C4-O5-H17 -176°; P2-C4-C6-C7 -113°; C6-C7-C8-O9 -119°; C7-C8-O9-H22 55°	3.67
4	C1-P2-C4-O5 178°; P2-C4-O5-H17 47°; P2-C4-C6-C7 108°; C6-C7-C8-O9 -120°; C7-C8-O9-H22 51°	3.77
5	C1-P2-C4-O5 -163°; P2-C4-O5-H17 -172°; P2-C4-C6-C7 -114°; C6-C7-C8-O9 -118°; C7-C8-O9-H22 60°	4.24

### CP(C)[C@H](O)/C=C/N

conformer	shape	ΔE (kJ/mol)
1	C1-P2-C4-O5 -64°; P2-C4-O5-H16 -163°; P2-C4-C6-C7 -121°; C6-C7-N8-H19 18°	0.00
2	C1-P2-C4-O5 -164°; P2-C4-O5-H16 -163°; P2-C4-C6-C7 -125°; C6-C7-N8-H19 -19°	0.35
3	C1-P2-C4-O5 54°; P2-C4-O5-H16 -166°; P2-C4-C6-C7 -122°; C6-C7-N8-H19 -20°	1.08
4	C1-P2-C4-O5 -168°; P2-C4-O5-H16 -63°; P2-C4-C6-C7 -122°; C6-C7-N8-H19 18°	1.93
5	C1-P2-C4-O5 82°; P2-C4-O5-H16 41°; P2-C4-C6-C7 -109°; C6-C7-N8-H19 147°	2.43

### CP(C)[C@H](O)/C=C\N

conformer	shape	ΔE (kJ/mol)
1	C1-P2-C4-O5 -50°; P2-C4-O5-H16 -179°; P2-C4-C6-C7 100°; C6-C7-N8-H19 -20°; hydrogen bond N8-H···O5 2.22 Å	0.00
2	C1-P2-C4-O5 55°; P2-C4-O5-H16 -176°; P2-C4-C6-C7 -76°; C6-C7-N8-H19 35°	1.25
3	C1-P2-C4-O5 -49°; P2-C4-O5-H16 -84°; P2-C4-C6-C7 173°; C6-C7-N8-H19 11°; hydrogen bond N8-H···O5 2.26 Å	2.22
4	C1-P2-C4-O5 78°; P2-C4-O5-H16 46°; P2-C4-C6-C7 98°; C6-C7-N8-H19 -11°; hydrogen bond N8-H···O5 2.10 Å	3.97
5	C1-P2-C4-O5 -179°; P2-C4-O5-H16 43°; P2-C4-C6-C7 -100°; C6-C7-N8-H19 -150°	5.21